Proton affinities (calculated, isolated molecules, 298.15 K, from a machine-learned potential, ±0.5 kcal/mol):

NCCC(=O)CO:

{"ion_formed": "[NH3+]CCC(=O)CO", "atom": "N", "proton_affinity_kcal_per_mol": 222.5}

N#CCCCC(=O)O:

{"ion_formed": "N#CCCCC(O)=[OH+]", "atom": "O", "proton_affinity_kcal_per_mol": 195.0}
{"ion_formed": "[NH+]#CCCCC(=O)O", "atom": "N", "proton_affinity_kcal_per_mol": 191.4}
{"ion_formed": "N#CCCCC(=O)[OH2+]", "atom": "O", "proton_affinity_kcal_per_mol": 178.7}

C#CCC(O)C(O)C=O:

{"ion_formed": "C#CCC([OH2+])C(O)C=O", "atom": "O", "proton_affinity_kcal_per_mol": 195.4}
{"ion_formed": "C#CCC(O)C(O)C=[OH+]", "atom": "O", "proton_affinity_kcal_per_mol": 195.1}
{"ion_formed": "C#CCC(O)C([OH2+])C=O", "atom": "O", "proton_affinity_kcal_per_mol": 190.9}

CSCCCBr:

{"ion_formed": "C[SH+]CCCBr", "atom": "S", "proton_affinity_kcal_per_mol": 202.5}

C#CCSc1conn1:

{"ion_formed": "C#CCSc1con[nH+]1", "atom": "N", "proton_affinity_kcal_per_mol": 197.3}
{"ion_formed": "C#CCSc1co[nH+]n1", "atom": "N", "proton_affinity_kcal_per_mol": 186.3}
{"ion_formed": "C#CC[SH+]c1conn1", "atom": "S", "proton_affinity_kcal_per_mol": 183.6}

O=CC1CC=CC(=O)C1:

{"ion_formed": "O=CC1CC=CC(=[OH+])C1", "atom": "O", "proton_affinity_kcal_per_mol": 205.3}
{"ion_formed": "O=C1C=CCC(C=[OH+])C1", "atom": "O", "proton_affinity_kcal_per_mol": 185.2}

CSc1nn[nH]n1:

{"ion_formed": "CSc1n[nH]n[nH+]1", "atom": "N", "proton_affinity_kcal_per_mol": 206.7}
{"ion_formed": "CSc1nn[nH][nH+]1", "atom": "N", "proton_affinity_kcal_per_mol": 193.3}
{"ion_formed": "CSc1n[nH][nH+]n1", "atom": "N", "proton_affinity_kcal_per_mol": 189.1}
{"ion_formed": "C[SH+]c1nn[nH]n1", "atom": "S", "proton_affinity_kcal_per_mol": 185.3}

Fc1nc(Cl)cs1:

{"ion_formed": "Fc1[nH+]c(Cl)cs1", "atom": "N", "proton_affinity_kcal_per_mol": 200.1}

CC(=O)OCCS(C)=O:

{"ion_formed": "CC(=O)OCCS(C)=[OH+]", "atom": "O", "proton_affinity_kcal_per_mol": 221.2}

FN1CCNCC1:

{"ion_formed": "FN1CC[NH2+]CC1", "atom": "N", "proton_affinity_kcal_per_mol": 219.6}
{"ion_formed": "F[NH+]1CCNCC1", "atom": "N", "proton_affinity_kcal_per_mol": 210.1}

CC=CC=NC(F)(F)F:

{"ion_formed": "CC=CC=[NH+]C(F)(F)F", "atom": "N", "proton_affinity_kcal_per_mol": 208.9}

O=C(NCO)OCF:

{"ion_formed": "OCNC(=[OH+])OCF", "atom": "O", "proton_affinity_kcal_per_mol": 196.7}
{"ion_formed": "O=C(NCO)[OH+]CF", "atom": "O", "proton_affinity_kcal_per_mol": 175.9}